## Calculated binding of pairs of molecules (isolated molecules, best geometry found, against the relaxed molecules far apart, ±0.4 kJ/mol)

pair	binding energy (kJ/mol)	closest contact
C[C@@H]1CC(=O)N1 with acetamide (CC(N)=O)	62	H···O 1.86 Å
methoxide (C[O-]) with dimethyl sulfoxide (CS(C)=O)	112	O···H 1.92 Å
NCN=C=S with fluoroform (FC(F)F)	22	H···F 2.40 Å
[O-][N+]#CC1CC1 with c1cnc[nH]1	40	O···H 2.12 Å

22
C[C@@H]1CC(=O)N1 and CC(N)=O, binding energy 62 kJ/mol
C 1.525 2.741 -0.997
C 0.758 1.626 -1.667
C -0.724 1.917 -2.027
C -1.048 0.798 -1.035
O -2.065 0.263 -0.631
N 0.256 0.590 -0.755
H 1.754 3.529 -1.713
H 0.937 3.166 -0.184
H 2.464 2.372 -0.584
H 1.324 1.202 -2.497
H -1.017 1.700 -3.050
H -1.085 2.898 -1.729
H 0.682 -0.104 -0.138
C 0.114 -3.235 2.537
C -0.121 -2.114 1.556
N -1.400 -1.840 1.253
O 0.831 -1.507 1.069
H 0.646 -4.034 2.024
H 0.756 -2.868 3.334
H -0.805 -3.631 2.962
H -2.137 -2.365 1.683
H -1.644 -1.103 0.591

15
C[O-] and CS(C)=O, binding energy 112 kJ/mol
C -1.057 -1.632 -2.011
O -0.560 -0.810 -1.047
H -1.355 -2.641 -1.640
H -0.345 -1.840 -2.844
H -1.972 -1.240 -2.516
C 0.267 1.765 0.097
S 1.550 0.957 1.039
C 0.511 -0.359 1.650
O 1.904 1.845 2.196
H 0.725 2.605 -0.422
H -0.145 1.006 -0.591
H -0.482 2.123 0.804
H -0.249 0.094 2.289
H 1.142 -1.027 2.233
H 0.066 -0.845 0.763

14
NCN=C=S and FC(F)F, binding energy 22 kJ/mol
N -1.628 -1.074 -0.396
C -1.765 -0.130 0.665
N -0.662 -0.095 1.623
C 0.490 -0.304 1.812
S 2.019 -0.556 2.152
H -1.582 -2.021 -0.051
H -0.807 -0.892 -0.955
H -1.846 0.873 0.255
H -2.663 -0.346 1.235
F 1.409 -0.311 -1.657
C 1.738 0.909 -1.220
F 2.263 1.586 -2.233
F 0.609 1.520 -0.848
H 2.426 0.840 -0.385